## Tautomers, calculated (gas phase, 298.15 K, ±0.4 to 1 kcal/mol)

tautomer A: tautomer B, ΔH (A to B) (kcal/mol), ΔG (A to B) (kcal/mol)
- NCCOC(O)=C(O)C(F)(F)F: NCCOC(=O)C(O)C(F)(F)F, -23.4, -24.0
- NCCOC(O)C(=O)C(F)(F)F: NCCOC(=O)C(O)C(F)(F)F, -21.4, -21.1
- C=CC=C(O)OC=[N+]([O-])O: C=CCC(=O)OC[N+](=O)[O-], -34.6, -35.2
- C=CC=C(O)OC[N+](=O)[O-]: C=CCC(=O)OC[N+](=O)[O-], -20.3, -21.1
- C=CCC(=O)OC=[N+]([O-])O: C=CCC(=O)OC[N+](=O)[O-], -16.8, -16.2
- C=C(O)NC1(OCc2cccc3cccnc23)CCCCNC1: CC(=O)NC1(OCc2cccc3cccnc23)CCCCNC1, -22.5, -23.7
- CC(O)=NC1(OCc2cccc3cccnc23)CCCCNC1: CC(=O)NC1(OCc2cccc3cccnc23)CCCCNC1, -11.4, -11.6
- CC(C)N=c1nns[nH]1: CC(C)Nc1nnsn1, -27.6, -27.3
- CC(C)c1ccc2[nH]c(Cl)nc2c1: CC(C)c1ccc2nc(Cl)[nH]c2c1, -0.1, -0.1
- O=C(S)C(O)OCF: O=C(OCF)C(O)S, -4.5, -4.7
- OC(=S)C(O)OCF: O=C(OCF)C(O)S, -9.9, -10.8
- OC(S)=C(O)OCF: O=C(OCF)C(O)S, -23.9, -23.9
- C=C(O)C=CC(Br)=CO: CC(=O)C=CC(Br)C=O, -11.5, -12.6
- C=C(O)CC=C(Br)C=O: CC(=O)C=CC(Br)C=O, -9.3, -10.1
- CC(O)=CC=C(Br)C=O: CC(=O)C=CC(Br)C=O, -1.4, -2.0
- CC(=O)CC=C(Br)C=O: CC(=O)C=CC(Br)C=O, 0.6, 0.5